# Reaction thermochemistry (calculated, isolated molecules, 298.15 K, machine-learned potential, ±0.8 kcal/mol)

reaction	type	heat of reaction (kcal/mol)	Gibbs energy of reaction (kcal/mol)
CC(=O)COc1cccc(N(C)C)c1 + ClCl (chlorine) ⇌ CN(C)c1cccc(OCC(=O)CCl)c1 + Cl (hydrogen chloride)	chlorination of a saturated carbon	-24.1	-23.1
CC(=O)COc1cccc(N(C)C)c1 + CO (methanol) ⇌ COC(C)(O)COc1cccc(N(C)C)c1	addition of methanol to the carbonyl group	-9.5	3.8
CC(=O)COc1cccc(N(C)C)c1 + O (water) ⇌ CN(C)c1cccc(OCC(C)(O)O)c1	hydration of the carbonyl group	-6.7	5.1
CC(=O)COc1cccc(N(C)C)c1 + ClCl (chlorine) ⇌ CC(=O)C(Cl)Oc1cccc(N(C)C)c1 + Cl (hydrogen chloride)	chlorination of a saturated carbon	-29.5	-29.1
CC(=O)COc1cccc(N(C)C)c1 + CN (methylamine) ⇌ CN=C(C)COc1cccc(N(C)C)c1 + O (water)	imine formation with methylamine	-1.3	-0.3
CC(=O)COc1cccc(N(C)C)c1 + [H][H] (hydrogen) ⇌ CC(O)COc1cccc(N(C)C)c1	hydrogenation of the C=O bond	-16.4	-7.5
CC(=O)COc1cccc(N(C)C)c1 + C#N (hydrogen cyanide) ⇌ CN(C)c1cccc(OCC(C)(O)C#N)c1	addition of hydrogen cyanide to the carbonyl group	-12.2	-0.6
CC(=O)COc1cccc(N(C)C)c1 + ClCl (chlorine) ⇌ CC(=O)COc1cc(N(C)C)ccc1Cl + Cl (hydrogen chloride)	chlorination of the aromatic ring	-27.6	-27.0
CC(=O)COc1cccc(OC(C)=O)c1 + O (water) ⇌ CC(=O)Oc1cccc(OCC(C)(O)O)c1	hydration of the carbonyl group	-6.5	5.4
CC(=O)COc1cccc(OC(C)=O)c1 + NO (hydroxylamine) ⇌ CC(=O)Oc1cccc(OCC(C)=NO)c1 + O (water)	oxime formation	-11.9	-10.3
CC(=O)COc1cccc(OC(C)=O)c1 + C (methane) ⇌ CC (ethane) + CC(=O)Oc1cccc(OCC=O)c1	exchange of groups with methane	11.1	9.5
CC(=O)COc1cccc(OC(C)=O)c1 + ClCl (chlorine) ⇌ CC(=O)COc1ccc(Cl)c(OC(C)=O)c1 + Cl (hydrogen chloride)	chlorination of the aromatic ring	-28.1	-27.3
CC(=O)COc1cccc(OC(C)=O)c1 + ClCl (chlorine) ⇌ CC(=O)COc1cc(Cl)cc(OC(C)=O)c1 + Cl (hydrogen chloride)	chlorination of the aromatic ring	-29.1	-28.5
CC(=O)COc1cccc(OC(C)=O)c1 + C#N (hydrogen cyanide) ⇌ CC(=O)Oc1cccc(OCC(C)(O)C#N)c1	addition of hydrogen cyanide to the carbonyl group	-12.0	-0.3
CC(=O)COc1cccc(OC(C)=O)c1 + O (water) ⇌ CC(=O)COc1cccc(O)c1 + CC(=O)O (acetic acid)	hydrolysis of the C(=O)-O bond	-2.4	-3.6
CC(=O)COc1cccc(OC(C)=O)c1 + ClCl (chlorine) ⇌ CC(=O)COc1cccc(OC(=O)CCl)c1 + Cl (hydrogen chloride)	chlorination of a saturated carbon	-22.6	-21.5
CC(=O)COc1cccc(S)c1 + O[N+](=O)[O-] (nitric acid) ⇌ CC(=O)COc1cc(S)ccc1[N+](=O)[O-] + O (water)	nitration of the aromatic ring with nitric acid	-24.7	-23.2
CC(=O)COc1cccc(S)c1 + CN (methylamine) ⇌ CN=C(C)COc1cccc(S)c1 + O (water)	imine formation with methylamine	-1.7	-0.7
CC(=O)COc1cccc(S)c1 + O (water) ⇌ CC(O)(O)COc1cccc(S)c1	hydration of the carbonyl group	-6.8	5.1
CC(=O)COc1cccc(S)c1 + ClCl (chlorine) ⇌ CC(=O)COc1ccc(Cl)c(S)c1 + Cl (hydrogen chloride)	chlorination of the aromatic ring	-28.7	-27.8
CC(=O)COc1cccc(S)c1 + ClCl (chlorine) ⇌ CC(=O)C(Cl)Oc1cccc(S)c1 + Cl (hydrogen chloride)	chlorination of a saturated carbon	-29.3	-28.9
CC(=O)COc1cccc(S)c1 + C (methane) ⇌ CC (ethane) + O=CCOc1cccc(S)c1	exchange of groups with methane	11.2	10.4
CC(=O)COc1cccc(S)c1 + ClCl (chlorine) ⇌ O=C(CCl)COc1cccc(S)c1 + Cl (hydrogen chloride)	chlorination of a saturated carbon	-23.9	-22.9
CC(=O)COc1cccc(S)c1 + C#N (hydrogen cyanide) ⇌ CC(O)(C#N)COc1cccc(S)c1	addition of hydrogen cyanide to the carbonyl group	-12.2	-0.5
CC(=O)COc1cccc([N+](=O)[O-])c1 + C#N (hydrogen cyanide) ⇌ CC(O)(C#N)COc1cccc([N+](=O)[O-])c1	addition of hydrogen cyanide to the carbonyl group	-12.6	-1.1
CC(=O)COc1cccc([N+](=O)[O-])c1 + ClCl (chlorine) ⇌ CC(=O)C(Cl)Oc1cccc([N+](=O)[O-])c1 + Cl (hydrogen chloride)	chlorination of a saturated carbon	-29.2	-29.0
CC(=O)COc1cccc([N+](=O)[O-])c1 + ClCl (chlorine) ⇌ CC(=O)COc1cccc([N+](=O)[O-])c1Cl + Cl (hydrogen chloride)	chlorination of the aromatic ring	-20.5	-20.3
CC(=O)COc1cccc([N+](=O)[O-])c1 + ClCl (chlorine) ⇌ CC(=O)COc1ccc(Cl)c([N+](=O)[O-])c1 + Cl (hydrogen chloride)	chlorination of the aromatic ring	-21.7	-21.3
CC(=O)COc1cccc([N+](=O)[O-])c1 + C (methane) ⇌ CC=O (acetaldehyde) + CCOc1cccc([N+](=O)[O-])c1	exchange of groups with methane	5.6	3.1
CC(=O)COc1cccc([N+](=O)[O-])c1 + CO (methanol) ⇌ COC(C)(O)COc1cccc([N+](=O)[O-])c1	addition of methanol to the carbonyl group	-10.6	2.8
CC(=O)COc1cccc([N+](=O)[O-])c1 + [H][H] (hydrogen) ⇌ CC(O)COc1cccc([N+](=O)[O-])c1	hydrogenation of the C=O bond	-17.8	-9.0
CC(=O)COc1cccc([N+](=O)[O-])c1 + 3 [H][H] (hydrogen) ⇌ CC(=O)COc1cccc(N)c1 + 2 O (water)	reduction of the nitro group with hydrogen	-110.7	-107.5
CC(=O)NCOc1cccc(C#N)c1 + ClCl (chlorine) ⇌ CC(=O)NCOc1cc(Cl)cc(C#N)c1 + Cl (hydrogen chloride)	chlorination of the aromatic ring	-28.0	-27.5
CC(=O)NCOc1cccc(C#N)c1 + O[N+](=O)[O-] (nitric acid) ⇌ CC(=O)NCOc1cc(C#N)ccc1[N+](=O)[O-] + O (water)	nitration of the aromatic ring with nitric acid	-23.0	-21.7
CC(=O)NCOc1cccc(C#N)c1 + ClCl (chlorine) ⇌ CC(=O)NC(Cl)Oc1cccc(C#N)c1 + Cl (hydrogen chloride)	chlorination of a saturated carbon	-28.5	-28.4
CC(=O)NCOc1cccc(C#N)c1 + ClCl (chlorine) ⇌ N#Cc1cccc(OCNC(=O)CCl)c1 + Cl (hydrogen chloride)	chlorination of a saturated carbon	-26.2	-24.9
CC(=O)NCOc1cccc(C#N)c1 + O (water) ⇌ CC(=O)NCOc1cccc(C(N)=O)c1	addition of water to the C≡N bond	-20.5	-8.4
CC(=O)NCOc1cccc(C#N)c1 + C (methane) ⇌ C#N (hydrogen cyanide) + CC(=O)NCOc1cccc(C)c1	exchange of groups with methane	9.2	7.9
CC(=O)NCOc1cccc(C#N)c1 + ClCl (chlorine) ⇌ CC(=O)NCOc1cccc(C#N)c1Cl + Cl (hydrogen chloride)	chlorination of the aromatic ring	-25.9	-25.3
CC(=O)NCOc1cccc(C#N)c1 + O[N+](=O)[O-] (nitric acid) ⇌ CC(=O)NCOc1ccc([N+](=O)[O-])c(C#N)c1 + O (water)	nitration of the aromatic ring with nitric acid	-24.6	-22.9
CC(=O)NCOc1cccc(C(=O)O)c1 + C (methane) ⇌ CC(=O)NCOc1cccc(C)c1 + O=CO (formic acid)	exchange of groups with methane	9.9	7.1
CC(=O)NCOc1cccc(C(=O)O)c1 + CN (methylamine) ⇌ CNC(=O)c1cccc(OCNC(C)=O)c1 + O (water)	condensation of the acid with methylamine	-5.6	-4.9
CC(=O)NCOc1cccc(C(=O)O)c1 + ClCl (chlorine) ⇌ CC(=O)NC(Cl)Oc1cccc(C(=O)O)c1 + Cl (hydrogen chloride)	chlorination of a saturated carbon	-29.1	-29.0
CC(=O)NCOc1cccc(C(=O)O)c1 ⇌ CC(=O)NCOc1ccccc1 + O=C=O (carbon dioxide)	loss of carbon dioxide	-4.0	-14.9
CC(=O)NCOc1cccc(C(=O)O)c1 + C (methane) ⇌ CC (ethane) + O=CNCOc1cccc(C(=O)O)c1	exchange of groups with methane	10.7	9.8
CC(=O)NCOc1cccc(C(=O)O)c1 + O (water) ⇌ CC(=O)O (acetic acid) + NCOc1cccc(C(=O)O)c1	hydrolysis of the C(=O)-N bond	2.9	1.1
CC(=O)NCOc1cccc(C(=O)O)c1 + ClCl (chlorine) ⇌ CC(=O)NCOc1cccc(C(=O)O)c1Cl + Cl (hydrogen chloride)	chlorination of the aromatic ring	-21.9	-21.3
CC(=O)NCOc1cccc(C(=O)O)c1 + O[N+](=O)[O-] (nitric acid) ⇌ CC(=O)NCOc1cc(C(=O)O)ccc1[N+](=O)[O-] + O (water)	nitration of the aromatic ring with nitric acid	-24.3	-22.9
CC(=O)NCOc1cccc(C(C)=O)c1 + [H][H] (hydrogen) ⇌ CC(=O)NCOc1cccc(C(C)O)c1	hydrogenation of the C=O bond	-11.3	-2.7
CC(=O)NCOc1cccc(C(C)=O)c1 + ClCl (chlorine) ⇌ CC(=O)NCOc1cc(Cl)cc(C(C)=O)c1 + Cl (hydrogen chloride)	chlorination of the aromatic ring	-29.0	-28.4
CC(=O)NCOc1cccc(C(C)=O)c1 + C (methane) ⇌ CC (ethane) + CC(=O)c1cccc(OCNC=O)c1	exchange of groups with methane	11.5	10.4
CC(=O)NCOc1cccc(C(C)=O)c1 + ClCl (chlorine) ⇌ CC(=O)c1cccc(OCNC(=O)CCl)c1 + Cl (hydrogen chloride)	chlorination of a saturated carbon	-25.3	-24.0
CC(=O)NCOc1cccc(C(C)=O)c1 + O[N+](=O)[O-] (nitric acid) ⇌ CC(=O)NCOc1cc(C(C)=O)ccc1[N+](=O)[O-] + O (water)	nitration of the aromatic ring with nitric acid	-25.6	-24.2
CC(=O)NCOc1cccc(C(C)=O)c1 + CO (methanol) ⇌ COC(C)(O)c1cccc(OCNC(C)=O)c1	addition of methanol to the carbonyl group	-4.3	8.6
CC(=O)NCOc1cccc(C(C)=O)c1 + O (water) ⇌ CC(=O)O (acetic acid) + CC(=O)c1cccc(OCN)c1	hydrolysis of the C(=O)-N bond	3.7	1.8
CC(=O)NCOc1cccc(C(C)=O)c1 + O[N+](=O)[O-] (nitric acid) ⇌ CC(=O)NCOc1cccc(C(C)=O)c1[N+](=O)[O-] + O (water)	nitration of the aromatic ring with nitric acid	-21.8	-20.1
CC(=O)NCOc1cccc(C(C)C)c1 + ClCl (chlorine) ⇌ CC(=O)NCOc1ccc(Cl)c(C(C)C)c1 + Cl (hydrogen chloride)	chlorination of the aromatic ring	-28.7	-28.1
CC(=O)NCOc1cccc(C(C)C)c1 + O[N+](=O)[O-] (nitric acid) ⇌ CC(=O)NCOc1cc(C(C)C)cc([N+](=O)[O-])c1 + O (water)	nitration of the aromatic ring with nitric acid	-29.4	-28.1
CC(=O)NCOc1cccc(C(C)C)c1 + ClCl (chlorine) ⇌ CC(=O)NCOc1cccc(C(C)(C)Cl)c1 + Cl (hydrogen chloride)	chlorination of a saturated carbon	-30.9	-29.6
CC(=O)NCOc1cccc(C(C)C)c1 + ClCl (chlorine) ⇌ CC(C)c1cccc(OCNC(=O)CCl)c1 + Cl (hydrogen chloride)	chlorination of a saturated carbon	-25.5	-24.3
CC(=O)NCOc1cccc(C(C)C)c1 + O (water) ⇌ CC(=O)O (acetic acid) + CC(C)c1cccc(OCN)c1	hydrolysis of the C(=O)-N bond	4.5	2.1
CC(=O)NCOc1cccc(C(C)C)c1 + O[N+](=O)[O-] (nitric acid) ⇌ CC(=O)NCOc1cc(C(C)C)ccc1[N+](=O)[O-] + O (water)	nitration of the aromatic ring with nitric acid	-24.8	-24.0
CC(=O)NCOc1cccc(C(C)C)c1 + C (methane) ⇌ CC (ethane) + CC(C)c1cccc(OCNC=O)c1	exchange of groups with methane	12.1	10.9
CC(=O)NCOc1cccc(C(C)C)c1 + ClCl (chlorine) ⇌ CC(=O)NCOc1cc(Cl)cc(C(C)C)c1 + Cl (hydrogen chloride)	chlorination of the aromatic ring	-28.9	-28.5
CC(=O)NCOc1cccc(C)c1 + C (methane) ⇌ CC (ethane) + Cc1cccc(OCNC=O)c1	exchange of groups with methane	10.8	10.2
CC(=O)NCOc1cccc(C)c1 + ClCl (chlorine) ⇌ CC(=O)NCOc1ccc(Cl)c(C)c1 + Cl (hydrogen chloride)	chlorination of the aromatic ring	-30.3	-29.0
CC(=O)NCOc1cccc(C)c1 + O (water) ⇌ CC(=O)O (acetic acid) + Cc1cccc(OCN)c1	hydrolysis of the C(=O)-N bond	3.2	1.3
CC(=O)NCOc1cccc(C)c1 + ClCl (chlorine) ⇌ CC(=O)NCOc1cccc(CCl)c1 + Cl (hydrogen chloride)	chlorination of a saturated carbon	-25.7	-25.1
CC(=O)NCOc1cccc(C)c1 + ClCl (chlorine) ⇌ Cc1cccc(OCNC(=O)CCl)c1 + Cl (hydrogen chloride)	chlorination of a saturated carbon	-25.3	-24.2
CC(=O)NCOc1cccc(C)c1 + O[N+](=O)[O-] (nitric acid) ⇌ CC(=O)NCOc1cc(C)ccc1[N+](=O)[O-] + O (water)	nitration of the aromatic ring with nitric acid	-27.5	-26.1
CC(=O)NCOc1cccc(C)c1 + O[N+](=O)[O-] (nitric acid) ⇌ CC(=O)NCOc1ccc([N+](=O)[O-])c(C)c1 + O (water)	nitration of the aromatic ring with nitric acid	-30.1	-27.6
CC(=O)NCOc1cccc(C)c1 + ClCl (chlorine) ⇌ CC(=O)NCOc1cccc(C)c1Cl + Cl (hydrogen chloride)	chlorination of the aromatic ring	-28.6	-27.4
CC(=O)NCOc1cccc(C2CC2)c1 + O[N+](=O)[O-] (nitric acid) ⇌ CC(=O)NCOc1ccc([N+](=O)[O-])c(C2CC2)c1 + O (water)	nitration of the aromatic ring with nitric acid	-27.5	-26.0
CC(=O)NCOc1cccc(C2CC2)c1 + O (water) ⇌ CC(=O)O (acetic acid) + NCOc1cccc(C2CC2)c1	hydrolysis of the C(=O)-N bond	5.3	2.9
CC(=O)NCOc1cccc(C2CC2)c1 + ClCl (chlorine) ⇌ O=C(CCl)NCOc1cccc(C2CC2)c1 + Cl (hydrogen chloride)	chlorination of a saturated carbon	-25.7	-24.4
CC(=O)NCOc1cccc(C2CC2)c1 + ClCl (chlorine) ⇌ CC(=O)NC(Cl)Oc1cccc(C2CC2)c1 + Cl (hydrogen chloride)	chlorination of a saturated carbon	-28.2	-27.9
CC(=O)NCOc1cccc(C2CC2)c1 + ClCl (chlorine) ⇌ CC(=O)NCOc1cccc(C2CC2)c1Cl + Cl (hydrogen chloride)	chlorination of the aromatic ring	-24.5	-24.5
CC(=O)NCOc1cccc(C2CC2)c1 + O[N+](=O)[O-] (nitric acid) ⇌ CC(=O)NCOc1cc(C2CC2)ccc1[N+](=O)[O-] + O (water)	nitration of the aromatic ring with nitric acid	-25.3	-24.1
CC(=O)NCOc1cccc(C2CC2)c1 + ClCl (chlorine) ⇌ CC(=O)NCOc1cc(Cl)cc(C2CC2)c1 + Cl (hydrogen chloride)	chlorination of the aromatic ring	-28.9	-28.5
CC(=O)NCOc1cccc(C2CC2)c1 + [H][H] (hydrogen) ⇌ CC(=O)NCOc1cccc(C(C)C)c1	opening of the three-membered ring with hydrogen	-36.7	-28.7
CC(=O)NCOc1cccc(CN)c1 + O[N+](=O)[O-] (nitric acid) ⇌ CC(=O)NCOc1cc(CN)ccc1[N+](=O)[O-] + O (water)	nitration of the aromatic ring with nitric acid	-25.0	-24.1
CC(=O)NCOc1cccc(CN)c1 + ClCl (chlorine) ⇌ CC(=O)NCOc1cc(Cl)cc(CN)c1 + Cl (hydrogen chloride)	chlorination of the aromatic ring	-29.7	-29.0
CC(=O)NCOc1cccc(CN)c1 + O (water) ⇌ CC(=O)O (acetic acid) + NCOc1cccc(CN)c1	hydrolysis of the C(=O)-N bond	3.9	2.0
CC(=O)NCOc1cccc(CN)c1 + O[N+](=O)[O-] (nitric acid) ⇌ CC(=O)NCOc1cc(CN)cc([N+](=O)[O-])c1 + O (water)	nitration of the aromatic ring with nitric acid	-29.3	-28.0
CC(=O)NCOc1cccc(CN)c1 + ClCl (chlorine) ⇌ CC(=O)NCOc1cccc(C(N)Cl)c1 + Cl (hydrogen chloride)	chlorination of a saturated carbon	-35.5	-34.1
CC(=O)NCOc1cccc(CN)c1 + ClCl (chlorine) ⇌ CC(=O)NCOc1cccc(CN)c1Cl + Cl (hydrogen chloride)	chlorination of the aromatic ring	-27.5	-26.8
CC(=O)NCOc1cccc(CN)c1 + C (methane) ⇌ CC (ethane) + NCc1cccc(OCNC=O)c1	exchange of groups with methane	11.5	10.3
CC(=O)NCOc1cccc(CN)c1 + ClCl (chlorine) ⇌ CC(=O)NC(Cl)Oc1cccc(CN)c1 + Cl (hydrogen chloride)	chlorination of a saturated carbon	-28.8	-28.9
CC(=O)NCOc1cccc(CO)c1 + C (methane) ⇌ CC(=O)NCOc1cccc(C)c1 + CO (methanol)	exchange of groups with methane	6.4	2.8
CC(=O)NCOc1cccc(CO)c1 + O (water) ⇌ CC(=O)O (acetic acid) + NCOc1cccc(CO)c1	hydrolysis of the C(=O)-N bond	4.7	1.5
CC(=O)NCOc1cccc(CO)c1 + C (methane) ⇌ CC (ethane) + O=CNCOc1cccc(CO)c1	exchange of groups with methane	12.4	10.4
CC(=O)NCOc1cccc(CO)c1 + O[N+](=O)[O-] (nitric acid) ⇌ CC(=O)NCOc1cccc(CO)c1[N+](=O)[O-] + O (water)	nitration of the aromatic ring with nitric acid	-25.3	-24.1
CC(=O)NCOc1cccc(CO)c1 ⇌ CC(=O)NCOc1cccc(C=O)c1 + [H][H] (hydrogen)	loss of hydrogen from the alcohol	15.1	5.8
CC(=O)NCOc1cccc(CO)c1 + ClCl (chlorine) ⇌ CC(=O)NC(Cl)Oc1cccc(CO)c1 + Cl (hydrogen chloride)	chlorination of a saturated carbon	-28.0	-29.0
CC(=O)NCOc1cccc(CO)c1 + O[N+](=O)[O-] (nitric acid) ⇌ CC(=O)NCOc1ccc([N+](=O)[O-])c(CO)c1 + O (water)	nitration of the aromatic ring with nitric acid	-29.5	-27.7
CC(=O)NCOc1cccc(CO)c1 + ClCl (chlorine) ⇌ CC(=O)NCOc1cccc(C(O)Cl)c1 + Cl (hydrogen chloride)	chlorination of a saturated carbon	-31.2	-31.3